Calculated forces (eV/Å, ±0.009) and positions (Å), distorted molecules. Atoms in the order of the SMILES, hydrogens last

## C[C@H]([SiH3])Br

Energy above the relaxed shape: 0.098 eV

atom Fx Fy Fz x y z
C1 1.111 -2.023 -0.794 0.754 1.196 -0.219
C2 0.052 -0.231 0.277 -0.318 0.166 -0.543
Si3 0.492 0.829 0.268 -0.562 -1.156 0.788
Br4 0.053 -0.074 -0.184 0.185 -0.810 -2.161
H5 -0.449 0.938 1.413 0.506 1.715 0.651
H6 -0.885 0.452 -0.132 1.742 0.687 -0.057
H7 0.168 0.699 -0.587 0.862 1.862 -1.041
H8 0.016 0.034 0.092 -1.260 0.638 -0.815
H9 0.112 -0.148 -0.115 -0.980 -0.450 2.033
H10 -0.514 -0.548 -0.218 -1.606 -2.056 0.392
H11 -0.157 0.072 -0.019 0.725 -1.860 1.003

## N#Cc1ccc(C/C(O)=C/N)cc1

Energy above the relaxed shape: 0.516 eV

atom Fx Fy Fz x y z
N1 3.196 0.428 -0.888 5.345 0.531 -0.457
C2 -2.775 -0.418 0.873 4.257 0.403 -0.173
C3 -1.565 0.744 0.600 2.901 0.211 0.205
C4 0.732 2.405 -0.474 2.334 -1.087 0.208
C5 -1.229 -2.746 1.250 0.998 -1.184 0.497
C6 0.829 0.241 -1.361 0.205 -0.142 0.948
C7 -0.187 2.842 1.299 -1.233 -0.362 1.259
C8 0.740 0.468 -1.534 -2.177 -0.226 0.121
O9 0.101 -0.280 0.720 -3.465 -0.370 0.477
C10 -1.116 -0.573 0.438 -1.826 0.057 -1.165
N11 -0.069 -0.008 1.309 -2.901 0.089 -2.134
C12 -1.922 1.069 1.175 0.791 1.128 0.896
C13 2.329 -2.251 -1.220 2.088 1.364 0.583
H14 0.192 -0.669 -0.039 2.943 -1.895 -0.113
H15 0.389 1.182 -0.375 0.565 -2.223 0.572
H16 -0.307 -1.332 0.547 -1.359 -1.284 1.746
H17 0.216 -1.220 -1.071 -1.523 0.444 2.039
H18 -0.243 0.142 -0.594 -3.970 -0.335 -0.337
H19 0.455 0.020 0.229 -0.820 0.170 -1.512
H20 0.003 0.537 -0.380 -2.990 0.973 -2.579
H21 0.191 -0.404 -0.468 -2.842 -0.631 -2.817
H22 0.224 -0.330 -0.179 0.169 1.982 1.197
H23 -0.185 0.150 0.143 2.553 2.334 0.535

## FC(F)(F)OC1C=CCC=C1

Energy above the relaxed shape: 0.285 eV

atom Fx Fy Fz x y z
F1 -0.195 0.521 0.552 1.675 0.963 -3.363
C2 0.164 1.341 -1.292 0.856 1.298 -2.357
F3 -0.057 -0.156 0.046 -0.347 1.566 -2.901
F4 0.144 -0.881 -0.345 1.244 2.499 -1.823
O5 -0.137 -1.061 1.390 0.847 0.320 -1.507
C6 -1.541 -0.049 -1.246 -0.022 0.506 -0.320
C7 1.179 0.310 0.550 0.791 0.507 0.882
C8 -0.422 -1.336 0.456 0.597 -0.338 1.882
C9 -0.097 2.729 0.611 -0.497 -1.418 1.857
C10 1.568 1.437 -0.293 -1.318 -1.426 0.628
C11 0.961 0.349 0.283 -1.114 -0.554 -0.357
H12 0.068 0.084 0.177 -0.504 1.472 -0.484
H13 -0.256 -0.044 -0.027 1.621 1.211 0.920
H14 -0.408 0.122 -0.485 1.259 -0.342 2.762
H15 0.854 -1.874 0.314 -0.067 -2.344 2.037
H16 -0.049 -0.184 -0.080 -1.136 -1.210 2.727
H17 -1.451 -1.292 -0.095 -2.025 -2.171 0.510
H18 -0.324 -0.016 -0.517 -1.701 -0.576 -1.246

## FC(F)(F)c1ccc(C2C=CNC=C2)cc1

Energy above the relaxed shape: 1.413 eV

atom Fx Fy Fz x y z
F1 0.028 0.056 -0.087 -1.305 -3.809 2.629
C2 0.339 -0.062 0.336 -0.418 -3.832 1.620
F3 0.066 0.182 0.033 -0.961 -4.577 0.651
F4 -0.052 0.030 -0.049 0.658 -4.487 2.071
C5 -3.999 -1.333 -2.875 -0.080 -2.452 1.148
C6 -0.770 -0.270 -0.555 -0.855 -1.849 0.160
C7 -0.068 -0.008 -0.057 -0.569 -0.553 -0.240
C8 0.034 0.863 -0.408 0.485 0.157 0.337
C9 -0.091 0.026 -0.099 0.784 1.576 -0.113
C10 -0.009 0.017 -0.001 1.139 1.622 -1.579
C11 -0.025 0.009 0.045 0.313 2.124 -2.505
N12 0.021 -0.008 -0.035 -0.920 2.677 -2.181
C13 0.002 0.007 0.017 -1.165 2.959 -0.843
C14 0.006 0.013 -0.011 -0.392 2.488 0.143
C15 -0.015 4.540 -2.300 1.249 -0.460 1.323
C16 6.601 -5.248 8.462 0.852 -1.666 1.581
H17 -0.076 0.067 -0.099 -1.670 -2.395 -0.293
H18 0.015 -0.015 0.023 -1.166 -0.080 -1.010
H19 0.023 0.006 0.016 1.640 1.917 0.477
H20 0.003 -0.002 -0.004 2.077 1.191 -1.897
H21 0.005 -0.002 -0.022 0.557 2.117 -3.556
H22 0.007 -0.011 0.018 -1.350 3.273 -2.863
H23 0.003 -0.007 -0.001 -2.028 3.578 -0.648
H24 -0.004 0.001 0.000 -0.645 2.730 1.165
H25 -0.065 -0.378 0.134 2.071 0.079 1.776
H26 -1.980 1.526 -2.479 1.574 -2.233 2.496